# Computed enthalpies of isomers (isolated molecules, 298.15 K)

## C10H12O2 (±0.02 eV)

{"isomer": "C[C@H](CC(=O)O)c1ccccc1", "delta_h_relative_to_the_lowest_isomer_listed_ev": 0.000}
{"isomer": "CC(=O)O[C@H](C)c1ccccc1", "delta_h_relative_to_the_lowest_isomer_listed_ev": 0.263}
{"isomer": "COC(=O)[C@H](C)c1ccccc1", "delta_h_relative_to_the_lowest_isomer_listed_ev": 0.465}
{"isomer": "CCCC(=O)Oc1ccccc1", "delta_h_relative_to_the_lowest_isomer_listed_ev": 0.489}
{"isomer": "CCCC(=O)c1cccc(O)c1", "delta_h_relative_to_the_lowest_isomer_listed_ev": 0.621}
{"isomer": "Cc1cccc(C(=O)CCO)c1", "delta_h_relative_to_the_lowest_isomer_listed_ev": 0.695}
{"isomer": "CC(=O)C[C@H](O)c1ccccc1", "delta_h_relative_to_the_lowest_isomer_listed_ev": 0.703}
{"isomer": "CCc1cccc(C(=O)CO)c1", "delta_h_relative_to_the_lowest_isomer_listed_ev": 0.734}
{"isomer": "CCC(=O)c1cccc(CO)c1", "delta_h_relative_to_the_lowest_isomer_listed_ev": 0.833}
{"isomer": "CCC(=O)c1cccc(OC)c1", "delta_h_relative_to_the_lowest_isomer_listed_ev": 1.065}
{"isomer": "O=C[C@H](CCO)c1ccccc1", "delta_h_relative_to_the_lowest_isomer_listed_ev": 1.146}
{"isomer": "COCC(=O)c1cccc(C)c1", "delta_h_relative_to_the_lowest_isomer_listed_ev": 1.343}

## C10H13NO4 (±0.03 eV)

{"isomer": "CC(=O)OCC(O)(O)c1ccc(N)cc1", "delta_h_relative_to_the_lowest_isomer_listed_ev": 0.000}
{"isomer": "CO[C@](C)(O)Cc1ccc([N+](=O)[O-])cc1", "delta_h_relative_to_the_lowest_isomer_listed_ev": 3.371}

## C9H10ClN (±0.009 eV)

{"isomer": "ClC[C@H]1C[C@@H]1c1ccncc1", "delta_h_relative_to_the_lowest_isomer_listed_ev": 0.000}
{"isomer": "ClC[C@H]1C[C@H]1c1ccncc1", "delta_h_relative_to_the_lowest_isomer_listed_ev": 0.040}

## C12H12N2O2 (±0.03 eV)

{"isomer": "CCc1ncc2cccc(C(=O)O)c2c1N", "delta_h_relative_to_the_lowest_isomer_listed_ev": 0.000}
{"isomer": "COC(=O)c1nc(Cc2ccccc2)c[nH]1", "delta_h_relative_to_the_lowest_isomer_listed_ev": 0.524}
{"isomer": "CC(=O)Nc1coc(Cc2ccccc2)n1", "delta_h_relative_to_the_lowest_isomer_listed_ev": 0.564}
{"isomer": "CC(=O)Nc1nc(Cc2ccccc2)co1", "delta_h_relative_to_the_lowest_isomer_listed_ev": 0.664}
{"isomer": "CCc1cccc(C(=O)Oc2ccn[nH]2)c1", "delta_h_relative_to_the_lowest_isomer_listed_ev": 1.158}
{"isomer": "N#Cc1ccccc1C(=O)[C@H]1CCNCO1", "delta_h_relative_to_the_lowest_isomer_listed_ev": 1.631}
{"isomer": "CC(=O)Nc1cc(Cc2ccccc2)no1", "delta_h_relative_to_the_lowest_isomer_listed_ev": 1.642}
{"isomer": "CN(C)c1ccc([N+](=O)[O-])c2ccccc12", "delta_h_relative_to_the_lowest_isomer_listed_ev": 3.774}

## C14H13NS (±0.011 eV)

{"isomer": "C=C(/C=C/c1cccs1)c1ccc(N)cc1", "delta_h_relative_to_the_lowest_isomer_listed_ev": 0.000}
{"isomer": "C=C(/C=C\\c1cccs1)c1ccc(N)cc1", "delta_h_relative_to_the_lowest_isomer_listed_ev": 0.143}

## C7H14O3 (±0.02 eV)

{"isomer": "COC(=O)CC[C@H](C)CO", "delta_h_relative_to_the_lowest_isomer_listed_ev": 0.000}
{"isomer": "CCCC(=O)C[C@H](O)OC", "delta_h_relative_to_the_lowest_isomer_listed_ev": 0.445}
{"isomer": "COCC[C@H](C)C(=O)OC", "delta_h_relative_to_the_lowest_isomer_listed_ev": 0.501}
{"isomer": "OCC/C=C(\\O)CCCO", "delta_h_relative_to_the_lowest_isomer_listed_ev": 0.864}
{"isomer": "C=C(C)[C@H](O)[C@H](O)CCO", "delta_h_relative_to_the_lowest_isomer_listed_ev": 0.924}
{"isomer": "CO[C@H]1CCC[C@H](OC)O1", "delta_h_relative_to_the_lowest_isomer_listed_ev": 0.967}

## C13H20N4O2S2 (±0.04 eV)

{"isomer": "CC(=O)[C@]1(C)S[C@H]2[C@@H](CNC[C@@H]2Oc2nc[nH]n2)C[C@H]1S", "delta_h_relative_to_the_lowest_isomer_listed_ev": 0.000}
{"isomer": "CO[C@H]1CS[C@]2(C(=O)Nc3ccc(N(C)C)s3)NCN[C@H]12", "delta_h_relative_to_the_lowest_isomer_listed_ev": 0.592}
{"isomer": "C=C[C@H]1CNCC[C@@H](NC(=O)c2ncno2)[C@H]1SCSC", "delta_h_relative_to_the_lowest_isomer_listed_ev": 1.353}

## C7H11NO4 (±0.02 eV)

{"isomer": "CC(=O)NC(=O)CC(=O)CCO", "delta_h_relative_to_the_lowest_isomer_listed_ev": 0.000}
{"isomer": "NCC(=O)CCC(=O)CC(=O)O", "delta_h_relative_to_the_lowest_isomer_listed_ev": 0.242}